Distorted molecules, calculated positions (Å) and forces (kJ/mol/Å, ±0.9). Atoms in the order of the SMILES, hydrogens last

CC(=O)CC(=O)/C=C/[C@@H](O)[S@@](C)=O

Energy above the relaxed shape: 138.1 kJ/mol

Positions:
C1 2.659 -1.447 1.780
C2 2.098 -0.287 0.946
O3 1.414 0.573 1.434
C4 2.311 -0.338 -0.547
C5 1.353 -1.421 -1.215
O6 1.731 -2.419 -1.526
C7 0.006 -0.940 -1.479
C8 -0.488 0.249 -1.045
C9 -1.971 0.618 -1.170
O10 -2.637 -0.177 -2.036
S11 -2.716 0.411 0.443
C12 -2.054 1.752 1.271
O13 -4.173 0.836 0.139
H14 3.718 -1.407 1.771
H15 2.239 -1.425 2.791
H16 2.428 -2.434 1.295
H17 3.319 -0.748 -0.728
H18 2.218 0.625 -0.916
H19 -0.577 -1.577 -1.981
H20 0.118 0.991 -0.583
H21 -2.010 1.782 -1.368
H22 -3.587 0.043 -1.824
H23 -2.196 2.701 0.776
H24 -2.547 1.986 2.274
H25 -0.986 1.628 1.462

Forces:
C1 -135.2 -47.0 -69.3
C2 -3.5 -136.1 2.2
O3 -32.9 72.3 54.6
C4 103.1 -272.1 91.4
C5 -202.1 1011.0 256.9
O6 336.3 -921.2 -250.6
C7 48.5 314.3 195.5
C8 -93.5 -113.0 -97.5
C9 301.7 242.0 -0.8
O10 -184.4 12.8 -10.6
S11 -337.1 -33.8 7.8
C12 77.3 212.6 240.6
O13 166.1 -84.0 18.0
H14 105.8 19.4 24.0
H15 26.3 7.0 -30.2
H16 -3.3 89.4 31.4
H17 -33.7 30.5 -8.5
H18 -31.2 161.2 -93.0
H19 -225.6 -228.2 -166.4
H20 39.7 26.9 47.2
H21 -27.8 -192.9 5.9
H22 75.4 -49.2 -50.6
H23 -10.5 8.2 -79.8
H24 39.7 -109.5 -118.9
H25 1.1 -20.6 0.4

CS(=O)(=O)C(=C=O)CO

Energy above the relaxed shape: 42.6 kJ/mol

Positions:
C1 0.989 -0.956 -1.397
S2 -0.625 -0.752 -0.713
O3 -1.545 -0.602 -1.797
O4 -0.803 -1.775 0.280
C5 -0.537 0.743 0.178
C6 -0.850 1.844 -0.479
O7 -1.126 2.810 -1.046
C8 -0.173 0.699 1.648
O9 1.024 -0.011 1.878
H10 1.159 -0.169 -2.127
H11 0.994 -1.933 -1.875
H12 1.716 -0.908 -0.591
H13 -0.027 1.713 2.013
H14 -0.997 0.243 2.197
H15 0.829 -0.834 1.837

Forces:
C1 2.0 2.6 0.9
S2 -1.4 -7.7 5.5
O3 -1.2 1.4 -2.5
O4 0.8 5.0 -3.6
C5 1.4 -0.1 0.1
C6 1.0 1.5 -0.3
O7 -0.3 -0.7 0.3
C8 5.8 11.9 1.9
O9 174.6 824.0 32.8
H10 -0.2 -1.4 0.9
H11 0.1 -0.3 -0.3
H12 -0.8 -0.2 -1.8
H13 -2.0 -1.8 -0.5
H14 3.5 -2.7 0.6
H15 -183.3 -831.7 -34.2